# Bonds broken and formed, calculated (gas phase, 298.15 K, bond dissociation enthalpies in kcal/mol, ±0.5 kcal/mol)

CCNC(=O)NCC(C)=O + CCl -> CNC(=O)NCC(C)=O + CCCl
Broken: N-C in CCNC(=O)NCC(C)=O 90.6, C-Cl in CCl 83.6
Formed: N-C in CNC(=O)NCC(C)=O 89.9, C-Cl in CCCl 84.7
ΔH = 174.2 - 174.6 = -0.4 kcal/mol

CCNC(=O)NCCO + [H][H] -> O + CCNC(=O)NCC
Broken: O-C in CCNC(=O)NCCO 96.9, H-H in [H][H] 104.1
Formed: O-H in O 118.6, C-H in CCNC(=O)NCC 101.7
ΔH = 201.0 - 220.3 = -19.3 kcal/mol

CCNC(=O)NCCl + N -> CCN + NC(=O)NCCl
Broken: C-N in CCNC(=O)NCCl 92.0, N-H in N 107.2
Formed: C-N in CCN 85.1, N-H in NC(=O)NCCl 109.0
ΔH = 199.2 - 194.1 = 5.1 kcal/mol

CN(C)NC(=O)NCC(=O)O + CCl -> C + CN(CCl)NC(=O)NCC(=O)O
Broken: H-C in CN(C)NC(=O)NCC(=O)O 96.1, C-Cl in CCl 83.6
Formed: H-C in C 104.7, C-Cl in CN(CCl)NC(=O)NCC(=O)O 80.0
ΔH = 179.7 - 184.7 = -5.0 kcal/mol

CNC(=O)NCC#N + [H][H] -> N#CCN + CNC=O
Broken: N-C in CNC(=O)NCC#N 94.3, H-H in [H][H] 104.1
Formed: N-H in N#CCN 102.7, C-H in CNC=O 94.2
ΔH = 198.4 - 196.9 = 1.5 kcal/mol

CNC(=O)NCO + F -> OCF + CNC(N)=O
Broken: C-N in CNC(=O)NCO 93.7, F-H in F 136.3
Formed: C-F in OCF 116.6, N-H in CNC(N)=O 107.2
ΔH = 230.0 - 223.8 = 6.2 kcal/mol